Geometry and vibrations (calculated, gas phase, Å, at the energy minimum)

C=C[C@H](S/C=C/CO)[N+](=O)[O-], C6H9NO3S

20
C=C[C@H](S/C=C/CO)[N+](=O)[O-] C6H9NO3S
C -1.947 2.815 -0.799
H -1.137 2.314 1.196
C -1.007 2.118 0.138
N -0.561 -1.590 0.498
H 1.599 -2.084 2.192
H -1.721 3.881 -0.826
C -0.054 1.282 -0.272
C 1.782 -2.063 1.126
H 1.067 -1.270 -0.748
O -1.862 2.361 -2.133
H 0.090 1.072 -1.324
O -0.946 -1.863 1.620
H 3.411 -3.388 1.168
H -2.150 1.445 -2.152
C 0.889 -1.184 0.320
O -1.250 -1.576 -0.511
C 2.760 -2.771 0.567
S 1.066 0.533 0.852
H 2.936 -2.748 -0.499
H -2.966 2.715 -0.413

Harmonic vibrations (cm^-1): 22, 44, 49, 61, 72, 181, 185, 210, 238, 258, 312, 321, 368, 393, 487, 596, 612, 693, 754, 772, 843, 873, 908, 938, 963, 974, 982, 1003, 1014, 1128, 1176, 1216, 1228, 1250, 1282, 1315, 1316, 1382, 1390, 1417, 1462, 1499, 1614, 1674, 1692, 3017, 3082, 3125, 3153, 3164, 3178, 3199, 3250, 3824
Zero-point energy: 396 kJ/mol
Entropy at 298.15 K (vibrations below 60 cm^-1 counted as 60): 472.9 J/(mol K)
Rotational constants (GHz): 1.709, 0.522, 0.468

N#CCC(=O)/C=C/CCN, C7H10N2O

20
N#CCC(=O)/C=C/CCN C7H10N2O
C 0.067 -1.803 0.591
H -1.822 -2.720 1.011
H 0.454 0.291 1.099
C 1.718 1.274 -1.091
C 1.244 -0.088 -0.810
C -0.161 2.515 -0.034
H -1.896 -0.256 -0.560
C 1.291 2.421 -0.161
O 2.428 1.525 -2.040
C -1.445 -1.721 0.796
H -3.095 -1.322 -0.337
H 1.722 2.276 0.831
H -1.650 -1.100 1.677
H 1.687 3.341 -0.581
H 1.431 -0.807 -1.597
N -1.314 2.546 0.049
H 0.521 -2.213 1.496
N -2.091 -1.241 -0.420
H 0.285 -2.471 -0.241
C 0.626 -0.448 0.322

Harmonic vibrations (cm^-1): 32, 53, 78, 122, 145, 168, 222, 248, 324, 358, 361, 422, 488, 515, 523, 672, 787, 857, 860, 894, 914, 955, 961, 1001, 1016, 1114, 1126, 1175, 1195, 1217, 1280, 1298, 1317, 1329, 1351, 1370, 1426, 1463, 1479, 1517, 1668, 1694, 1746, 2296, 2978, 3039, 3070, 3088, 3105, 3140, 3143, 3186, 3500, 3588
Zero-point energy: 430 kJ/mol
Entropy at 298.15 K (vibrations below 60 cm^-1 counted as 60): 435.1 J/(mol K)
Rotational constants (GHz): 1.840, 0.854, 0.667

N#CCC(=O)/C=C\CCN, C7H10N2O

20
N#CCC(=O)/C=C\CCN C7H10N2O
H -2.363 0.931 -2.417
C 2.783 -1.540 1.018
H -1.949 2.950 -1.157
C -0.496 0.328 0.395
H 3.405 -0.783 1.501
H 0.602 -0.361 2.041
H 3.406 -2.100 0.326
N 1.801 -3.116 2.859
C -0.752 0.513 -1.067
H -1.262 0.721 1.054
O 1.852 -0.695 -0.990
H -2.867 0.189 -0.905
H -0.070 1.273 -1.459
N -2.466 2.213 -0.696
C 2.248 -2.424 2.048
H -0.504 -0.397 -1.612
C 0.566 -0.265 0.964
C 1.700 -0.815 0.208
H -3.445 2.450 -0.776
C -2.190 0.929 -1.336

Harmonic vibrations (cm^-1): 14, 36, 69, 99, 157, 163, 240, 270, 308, 339, 354, 423, 480, 517, 600, 704, 743, 818, 835, 898, 932, 948, 974, 995, 1018, 1091, 1110, 1156, 1159, 1233, 1249, 1291, 1299, 1318, 1360, 1427, 1448, 1454, 1462, 1523, 1660, 1664, 1745, 2299, 3005, 3028, 3060, 3070, 3093, 3137, 3162, 3186, 3505, 3593
Zero-point energy: 429 kJ/mol
Entropy at 298.15 K (vibrations below 60 cm^-1 counted as 60): 437.6 J/(mol K)
Rotational constants (GHz): 3.166, 0.540, 0.488

O=[N+]([O-])c1nnc(Cl)s1, C2ClN3O2S

9
O=[N+]([O-])c1nnc(Cl)s1 C2ClN3O2S
N 0.745 1.662 -0.211
C -0.189 -0.229 0.386
N 0.196 0.928 0.803
C 0.735 1.000 -1.332
Cl 1.348 1.640 -2.776
N -0.809 -1.217 1.262
O -1.103 -2.275 0.714
S 0.058 -0.585 -1.270
O -0.980 -0.925 2.424

Harmonic vibrations (cm^-1): 63, 108, 159, 291, 304, 340, 473, 519, 543, 603, 670, 746, 775, 833, 1092, 1116, 1183, 1374, 1413, 1494, 1617
Zero-point energy: 94 kJ/mol
Entropy at 298.15 K (vibrations below 60 cm^-1 counted as 60): 371.5 J/(mol K)
Rotational constants (GHz): 3.840, 0.704, 0.595